## Reaction energies, calculated (isolated molecules, 298.15 K, from a machine-learned potential, ±0.6 kcal/mol)

reaction: heat of reaction (kcal/mol) | Gibbs energy of reaction (kcal/mol)
CCCC(=O)NCC#N + O ⇌ CCCC(=O)O + N#CCN: 3.2 | 1.9
CCCC(=O)NCC#N + C ⇌ CC + CCC(=O)NCC#N: 3.0 | 1.8
CCCC(=O)NCC#N + O ⇌ CCCC(=O)NCC(N)=O: -23.2 | -11.2
CCCC(=O)NCC#N + ClCl ⇌ CCCC(=O)NC(Cl)C#N + Cl: -25.6 | -25.0
CCCC(=O)NCC(=O)O + CN ⇌ CCCC(=O)NCC(=O)NC + O: -8.7 | -7.3
CCCC(=O)NCC(=O)O ⇌ CCCC(=O)NC + O=C=O: -5.5 | -16.9
CCCC(=O)NCC(=O)O + C ⇌ CC(=O)NCC(=O)O + CCC: 2.9 | 0.6
CCCC(=O)NCC(=O)O + CO ⇌ CCCC(=O)NCC(=O)OC + O: -5.2 | -3.9
CCCC(=O)NCC(=O)OC + C ⇌ CCCC(=O)NCC + COC=O: 9.2 | 7.0
CCCC(=O)NCC(=O)OC + ClCl ⇌ COC(=O)CNC(=O)CCCCl + Cl: -29.8 | -28.8
CCCC(=O)NCC(=O)OC + ClCl ⇌ CCC(Cl)C(=O)NCC(=O)OC + Cl: -29.8 | -28.8
CCCC(=O)NCC(=O)OC + O ⇌ CCCC(=O)NCC(=O)O + CO: 5.2 | 3.9
CCCC(=O)NCC(C)=O + [H][H] ⇌ CCCC(=O)NCC(C)O: -14.6 | -4.5
CCCC(=O)NCC(C)=O + NO ⇌ CCCC(=O)NCC(C)=NO + O: -9.3 | -8.0
CCCC(=O)NCC(C)=O + CO ⇌ CCCC(=O)NCC(C)(O)OC: -10.3 | 4.2
CCCC(=O)NCC(C)=O + C ⇌ CC + CCCC(=O)NCC=O: 10.6 | 10.4
CCCC(=O)NCC(N)=O + ClCl ⇌ CCC(Cl)C(=O)NCC(N)=O + Cl: -29.3 | -28.5
CCCC(=O)NCC(N)=O + C ⇌ CC + CCC(=O)NCC(N)=O: 3.3 | 2.1
CCCC(=O)NCC(N)=O + O ⇌ CCCC(=O)NCC(=O)O + N: 2.7 | 2.1
CCCC(=O)NCC(N)=O + O ⇌ CCCC(=O)O + NCC(N)=O: 6.1 | 4.1
CCCC(=O)NCC=O + OO ⇌ CCCC(=O)NCC(=O)O + O: -87.8 | -86.6
CCCC(=O)NCC=O + O ⇌ CCCC(=O)NCC(O)O: -9.1 | 2.8
CCCC(=O)NCC=O + C ⇌ CCCC + O=CCNC=O: 9.3 | 7.5
CCCC(=O)NCC=O + NO ⇌ CCCC(=O)NCC=NO + O: -11.3 | -10.0
CCCC(=O)NCCO ⇌ CCCC(=O)NCC=O + [H][H]: 18.5 | 9.2
CCCC(=O)NCCO + C ⇌ CCCC + O=CNCCO: 9.5 | 7.6
CCCC(=O)NCCO + O ⇌ CCCC(=O)O + NCCO: 6.1 | 4.4
CCCC(=O)NCCO + ClCl ⇌ CCCC(=O)NC(Cl)CO + Cl: -31.3 | -31.3
CCCC(=O)NCN + O ⇌ CCCC(=O)O + NCN: 6.1 | 5.3
CCCC(=O)NCN + ClCl ⇌ CC(Cl)CC(=O)NCN + Cl: -30.3 | -29.7
CCCC(=O)NCN + ClCl ⇌ CCC(Cl)C(=O)NCN + Cl: -29.4 | -28.6
CCCC(=O)NCN(C)C + O ⇌ CCCC(=O)O + CN(C)CN: 5.7 | 4.1
CCCC(=O)NCN(C)C + C ⇌ CC + CCC(=O)NCN(C)C: 3.1 | 1.9
CCCC(=O)NCN(C)C + ClCl ⇌ CCC(Cl)C(=O)NCN(C)C + Cl: -29.6 | -29.0
CCCC(=O)NCN(C)C + ClCl ⇌ CN(C)CNC(=O)CCCCl + Cl: -29.9 | -29.1
CCCC(=O)NCO + ClCl ⇌ O=C(CCCCl)NCO + Cl: -28.5 | -28.1
CCCC(=O)NCO + ClCl ⇌ CC(Cl)CC(=O)NCO + Cl: -31.0 | -30.5
CCCC(=O)NCO + C ⇌ CC(=O)NCO + CCC: 3.0 | 0.7
CCCC(=O)NCO + O ⇌ CCCC(=O)O + NCO: 5.7 | 4.1
CCCC(=O)NCS(C)(=O)=O + ClCl ⇌ CCC(Cl)C(=O)NCS(C)(=O)=O + Cl: -29.0 | -27.9
CCCC(=O)NCS(C)(=O)=O + ClCl ⇌ CCCC(=O)NCS(=O)(=O)CCl + Cl: -22.1 | -20.9
CCCC(=O)NCS(C)(=O)=O + O ⇌ CCCC(=O)O + CS(=O)(=O)CN: 5.5 | 3.7
CCCC(=O)NCS(C)(=O)=O + C ⇌ CC(=O)NCS(C)(=O)=O + CCC: 3.2 | 0.7
CCCC(=O)NC[N+](=O)[O-] + ClCl ⇌ O=C(CCCCl)NC[N+](=O)[O-] + Cl: -30.6 | -29.2
CCCC(=O)NC[N+](=O)[O-] + 3 [H][H] ⇌ CCCC(=O)NCN + 2 O: -105.9 | -102.6
CCCC(=O)NC[N+](=O)[O-] + C ⇌ CC + CCC(=O)NC[N+](=O)[O-]: 2.9 | 1.5
CCCC(=O)NC[N+](=O)[O-] + ClCl ⇌ CC(Cl)CC(=O)NC[N+](=O)[O-] + Cl: -31.4 | -30.0